Reaction energies (calculated, isolated molecules, 298.15 K, from a machine-learned potential, ±2 kJ/mol)

reaction	type	ΔH (kJ/mol)	Gibbs energy of reaction (kJ/mol)	log10 K
CC(Br)Br + ClCl = CC(Cl)(Br)Br + Cl	chlorination of a saturated carbon	-98	-95	16.7
CC(Br)Br + ClCl = ClCC(Br)Br + Cl	chlorination of a saturated carbon	-107	-106	18.5
CC(Br)C(C)(C)C + N = CC(N)C(C)(C)C + Br	exchange of bromine for amino	24	27	-4.7
CC(Br)C(C)(C)C + ClCl = CC(Br)C(C)(C)CCl + Cl	chlorination of a saturated carbon	-121	-117	20.5
CC(Br)C(F)F + Cl = CC(Cl)C(F)F + Br	exchange of bromine for chlorine	8	7	-1.3
CC(Br)C(F)F + ClCl = CC(Br)C(F)(F)Cl + Cl	chlorination of a saturated carbon	-119	-115	20.2
CC(Br)C(N)=O + C = CC(C)Br + NC=O	exchange of groups with methane	26	16	-2.9
CC(Br)C(N)=O + ClCl = NC(=O)C(Br)CCl + Cl	chlorination of a saturated carbon	-110	-107	18.8